Reaction enthalpies from bond strengths, calculated (isolated molecules, 298.15 K, bond dissociation enthalpies in kcal/mol, machine-learned potential, ±0.6 kcal/mol)

COC(=O)COc1cccc([N+](=O)[O-])c1 + hydrogen fluoride (F) → O=[N+]([O-])c1cccc(F)c1 + COC(=O)CO; broken C-O in COC(=O)COc1cccc([N+](=O)[O-])c1 103.6, F-H in hydrogen fluoride (F) 136.3; formed C-F in O=[N+]([O-])c1cccc(F)c1 126.0, O-H in COC(=O)CO 109.8; ΔH 239.9 - 235.8 = 4.1 kcal/mol